## Reaction thermochemistry, calculated (isolated molecules, 298.15 K, machine-learned potential, ±0.03 eV)

| reaction | ΔH (eV) | Gibbs energy of reaction (eV) |
| --- | --- | --- |
| N#CC1CC(S)OC1=O + ClCl ⇌ N#CC1C(=O)OC(S)C1Cl + Cl | -1.072 | -1.042 |
| N#CC1CC(S)OC1=O + O ⇌ NC(=O)C1CC(S)OC1=O | -1.086 | -0.579 |
| N#CC1CC(S)OC1=O + ClCl ⇌ N#CC1(Cl)CC(S)OC1=O + Cl | -0.939 | -0.911 |
| N#CC1CC(S)OC1=O + C ⇌ C#N + CC1CC(S)OC1=O | 0.112 | 0.098 |